Distorted molecules, calculated forces (eV/Å, ±0.009) and positions (Å). Atoms in the order of the SMILES, hydrogens last

# CC#C[C@H]1O[C@H]1c1ccc(C#N)cc1

Energy above the relaxed shape: 3.197 eV

atom Fx Fy Fz x y z
C1 -4.405 2.265 -2.747 -0.101 -1.461 3.470
C2 -2.398 2.735 -1.446 -0.663 -0.348 2.620
C3 4.570 -8.138 5.845 -1.260 0.543 1.950
C4 -6.293 4.421 -1.622 -1.778 1.438 1.139
O5 0.494 2.880 0.227 -0.949 2.470 0.774
C6 2.139 -0.069 0.216 -1.453 1.683 -0.268
C7 -7.412 0.608 -2.780 -0.322 0.926 -0.841
C8 1.766 -3.352 -4.593 -0.732 0.245 -1.956
C9 -4.538 0.424 0.548 0.257 -0.627 -2.669
C10 3.079 -0.375 -0.716 1.452 -0.803 -2.061
C11 -4.640 2.865 1.933 2.578 -1.638 -2.621
N12 2.551 -2.461 -1.784 3.169 -2.403 -3.203
C13 -2.350 0.412 -0.278 1.794 -0.025 -0.979
C14 7.773 -1.071 3.116 0.866 0.855 -0.382
H15 3.318 -2.239 -1.706 0.575 -1.854 2.863
H16 -1.087 -1.239 -0.360 -0.886 -2.115 3.714
H17 2.171 1.817 3.870 0.146 -1.144 4.369
H18 2.376 -1.058 -0.546 -2.883 1.839 1.428
H19 -0.565 0.032 0.061 -2.102 2.162 -0.976
H20 1.229 0.443 1.529 -1.722 0.257 -2.523
H21 0.754 0.867 0.443 -0.153 -1.296 -3.461
H22 2.402 0.291 1.563 2.711 -0.296 -0.629
H23 -0.935 -0.060 -0.771 1.268 1.347 0.529

# CC#C/C=C/C=C\C=C\c1ccco1

Energy above the relaxed shape: 0.412 eV

atom Fx Fy Fz x y z
C1 0.840 -0.433 2.441 -5.584 -1.950 -1.391
C2 0.838 1.163 0.065 -4.657 -0.830 -1.210
C3 -1.448 -1.869 -0.271 -3.881 0.108 -1.047
C4 1.241 0.363 0.267 -3.028 1.202 -0.882
C5 -1.201 -1.603 -0.322 -1.707 1.087 -0.530
C6 0.224 2.047 0.108 -0.848 2.199 -0.409
C7 1.213 -0.851 0.129 0.453 2.211 -0.050
C8 -2.492 0.670 -0.719 1.270 1.028 0.252
C9 1.726 1.091 0.459 2.533 1.055 0.608
C10 1.999 0.104 0.090 3.331 -0.072 0.949
C11 -2.212 -1.746 -0.670 4.676 -0.173 1.319
C12 -1.308 1.287 0.031 4.935 -1.587 1.453
C13 1.427 -2.441 0.156 3.730 -2.177 1.201
O14 -1.334 0.616 0.034 2.805 -1.311 0.846
H15 -0.621 0.744 -0.576 -5.046 -2.895 -1.107
H16 0.313 -0.063 -0.433 -6.415 -1.843 -0.667
H17 -0.400 -0.216 -1.281 -5.979 -1.981 -2.363
H18 0.096 0.215 0.022 -3.462 2.173 -1.065
H19 -0.214 0.962 -0.076 -1.329 0.052 -0.372
H20 0.142 -0.950 0.066 -1.283 3.210 -0.594
H21 -0.274 0.202 -0.014 1.010 3.139 -0.002
H22 -0.207 -0.699 0.058 0.768 0.093 0.168
H23 -0.131 -0.335 0.065 3.050 2.019 0.665
H24 1.013 1.262 0.255 5.350 0.611 1.382
H25 0.600 -0.525 0.133 5.837 -2.023 1.782
H26 0.167 1.005 -0.014 3.443 -3.245 1.195

# CC#C/C=C/C=C\C=C/O

Energy above the relaxed shape: 0.152 eV

atom Fx Fy Fz x y z
C1 -0.008 0.000 -0.030 -0.708 -4.861 0.918
C2 0.005 -0.041 0.017 -0.805 -3.552 0.281
C3 -0.012 0.020 -0.013 -0.875 -2.463 -0.242
C4 0.008 0.000 -0.009 -0.976 -1.196 -0.874
C5 0.059 0.021 0.098 -0.342 -0.089 -0.434
C6 2.173 -0.068 2.987 -0.462 1.188 -1.093
C7 0.030 -0.043 0.067 0.145 2.335 -0.709
C8 -0.019 -0.016 -0.023 1.023 2.498 0.427
C9 0.026 0.012 0.017 1.608 3.652 0.789
O10 0.016 0.010 0.013 1.494 4.855 0.176
H11 0.010 0.010 0.000 -1.629 -5.426 0.781
H12 0.003 0.001 0.018 -0.528 -4.757 1.985
H13 -0.006 0.004 0.004 0.110 -5.438 0.490
H14 -0.006 -0.003 0.000 -1.599 -1.134 -1.760
H15 -0.009 -0.018 -0.013 0.276 -0.168 0.452
H16 -2.241 0.108 -3.108 -1.045 1.214 -1.902
H17 -0.002 -0.004 -0.006 -0.058 3.208 -1.322
H18 -0.004 0.006 0.001 1.244 1.644 1.049
H19 -0.006 0.007 -0.004 2.256 3.714 1.650
H20 -0.017 -0.004 -0.014 0.922 4.772 -0.591

# C=C(C)C[C@H](F)C(F)(F)F

Energy above the relaxed shape: 6.385 eV

atom Fx Fy Fz x y z
C1 -2.446 10.850 13.316 1.099 1.605 1.149
C2 0.019 -11.363 -9.295 0.993 0.866 0.257
C3 -3.718 0.321 0.377 2.252 -0.067 -0.122
C4 -1.698 -0.550 -2.911 -0.278 0.483 -0.405
C5 1.609 1.546 2.906 -0.874 -0.960 -0.104
F6 -2.536 2.752 1.190 -0.023 -2.079 -0.660
C7 5.056 4.137 -1.479 -2.371 -1.089 -0.560
F8 1.456 0.105 -1.673 -3.329 -0.362 0.086
F9 -2.522 0.424 1.083 -2.137 -0.875 -1.938
F10 -2.810 -6.617 0.348 -2.614 -2.259 -0.376
H11 3.162 -1.348 -1.539 -0.327 2.291 1.749
H12 0.277 0.033 -0.662 1.798 1.827 1.943
H13 0.154 -1.248 -2.481 2.370 0.271 -1.100
H14 -1.075 0.137 -1.189 2.299 -1.099 0.257
H15 3.548 2.284 2.452 3.099 0.283 0.248
H16 -0.641 0.204 2.002 -0.085 0.480 -1.565
H17 1.711 -1.224 -0.463 -1.149 1.224 -0.150
H18 0.456 -0.443 -1.983 -0.914 -1.047 1.060

# CC#C[C@H]1CC[C@@H](N(C)C)C1=O

Energy above the relaxed shape: 6.797 eV

atom Fx Fy Fz x y z
C1 -3.423 5.614 -3.642 -1.692 3.032 1.864
C2 10.590 -9.215 -0.146 -0.608 2.337 1.475
C3 -7.916 5.765 -1.376 0.454 1.454 1.519
C4 1.809 0.428 12.490 1.444 0.545 0.982
C5 -1.917 5.981 3.016 1.212 -0.954 1.808
C6 -0.219 -2.471 -6.343 0.195 -1.582 1.106
C7 3.066 0.773 5.265 0.645 -1.304 -0.483
N8 -5.557 3.398 -3.962 -0.262 -1.434 -1.443
C9 -0.467 -5.471 4.898 -1.262 -0.159 -1.602
C10 -1.975 -0.477 -0.605 0.265 -1.535 -2.803
C11 -5.728 -8.415 2.551 1.439 0.067 -0.253
O12 4.851 8.186 -12.939 1.734 0.705 -1.086
H13 -0.938 -1.914 1.062 -1.400 4.166 1.572
H14 1.000 0.019 1.286 -2.532 2.872 1.080
H15 -0.302 -0.383 1.868 -2.124 3.020 2.806
H16 -1.180 -1.417 -1.993 2.401 1.036 1.505
H17 3.937 -2.230 0.174 2.113 -1.354 1.831
H18 0.774 -0.272 -0.067 0.841 -0.657 2.804
H19 -2.440 1.623 0.750 -0.747 -1.191 1.104
H20 0.392 -1.083 0.710 0.026 -2.631 1.106
H21 0.931 -1.130 0.324 1.443 -1.946 -0.773
H22 -0.921 -0.559 -1.898 -2.117 -0.432 -2.121
H23 2.287 3.657 -1.579 -0.833 0.708 -1.797
H24 0.534 0.068 0.001 -1.732 -0.037 -0.607
H25 -0.071 -0.655 -0.278 0.807 -0.614 -3.080
H26 2.021 0.557 1.099 -0.666 -1.740 -3.494
H27 0.861 -0.375 -0.666 0.847 -2.431 -2.766

# C[C@H]1CC[C@@H](C2CCC2)C1

Energy above the relaxed shape: 2.049 eV

atom Fx Fy Fz x y z
C1 -0.911 5.677 -2.935 -0.320 3.434 -0.556
C2 1.695 -4.297 1.389 0.380 2.227 -0.530
C3 -1.774 0.551 0.270 1.047 1.920 0.842
C4 -6.264 -0.680 0.375 1.398 0.468 0.864
C5 -1.966 1.057 3.606 0.420 -0.184 -0.232
C6 -1.172 0.182 1.894 -0.364 -1.379 0.288
C7 -2.849 1.544 -5.214 0.359 -2.725 0.711
C8 3.598 0.562 -3.241 -0.915 -3.472 0.109
C9 -2.532 -0.750 5.085 -1.249 -2.166 -0.747
C10 -0.593 0.175 -1.515 -0.499 0.963 -0.682
H11 0.520 -0.055 1.530 -0.793 3.570 -1.605
H12 -0.415 -0.081 0.674 -1.125 3.533 0.140
H13 -1.239 -1.774 0.033 0.370 4.385 -0.458
H14 0.251 0.140 -0.291 1.145 2.163 -1.295
H15 1.325 -0.276 -0.665 0.228 2.170 1.602
H16 0.680 1.070 0.424 1.921 2.494 0.996
H17 5.401 -0.841 -1.510 2.315 0.242 0.646
H18 -0.208 0.239 0.218 1.215 -0.037 1.812
H19 2.186 -1.266 -2.964 0.961 -0.442 -1.035
H20 0.837 -0.285 -1.835 -0.989 -1.065 1.232
H21 0.776 -0.695 -0.561 1.211 -2.755 0.073
H22 1.022 -0.600 4.410 0.610 -2.892 1.648
H23 -0.255 0.733 0.479 -0.698 -4.410 -0.462
H24 -2.133 -0.357 1.972 -1.580 -3.667 0.851
H25 1.358 -0.195 -3.143 -0.844 -2.109 -1.667
H26 1.531 0.178 -0.149 -2.373 -1.978 -0.768
H27 0.695 0.021 1.797 -0.890 0.856 -1.775
H28 0.441 0.024 -0.133 -1.403 1.037 -0.045